Conformers, computed (gas phase, atoms numbered as in the SMILES, hydrogens last, from a machine-learned potential, ±0.1 kcal/mol)

CN(C)[C@H]1CC[C@]2(Sc3cnon3)SCN[C@@H]2C1

conformer,shape,relative energy (kcal/mol)
1,C1-N2-C4-C5 163°; C6-C7-S8-C9 179°; C7-S8-C9-C10 82°; N2 on C4 equatorial; S8 on C7 axial; S14 on C7 equatorial; N16 on C17 axial,0.00
2,C1-N2-C4-C5 72°; C6-C7-S8-C9 179°; C7-S8-C9-C10 81°; N2 on C4 equatorial; S8 on C7 axial; S14 on C7 equatorial; N16 on C17 axial,0.08
3,C1-N2-C4-C5 73°; C6-C7-S8-C9 -61°; C7-S8-C9-C10 -78°; N2 on C4 equatorial; S8 on C7 axial; S14 on C7 equatorial; N16 on C17 axial,1.04
4,C1-N2-C4-C5 -70°; C6-C7-S8-C9 -61°; C7-S8-C9-C10 -79°; N2 on C4 equatorial; S8 on C7 axial; S14 on C7 equatorial; N16 on C17 axial,1.12
5,C1-N2-C4-C5 -54°; C6-C7-S8-C9 -67°; C7-S8-C9-C10 -180°; N2 on C4 equatorial; S8 on C7 axial; S14 on C7 equatorial; N16 on C17 axial,1.47

CN(C)[C@H]1CC[C@@]2(Sc3cnon3)SCN[C@H]2C1

conformer,shape,relative energy (kcal/mol)
1,C1-N2-C4-C5 177°; C6-C7-S8-C9 179°; C7-S8-C9-C10 -81°; N2 on C4 axial; S8 on C7 axial; S14 on C7 equatorial; N16 on C17 axial; hydrogen bond N16-H···N2 2.21 Å,0.00
2,C1-N2-C4-C5 -71°; C6-C7-S8-C9 -63°; C7-S8-C9-C10 173°; N2 on C4 equatorial; S8 on C7 equatorial; S14 on C7 axial; N16 on C17 equatorial,0.78
3,C1-N2-C4-C5 -55°; C6-C7-S8-C9 -62°; C7-S8-C9-C10 172°; N2 on C4 equatorial; S8 on C7 equatorial; S14 on C7 axial; N16 on C17 equatorial,0.85
4,C1-N2-C4-C5 177°; C6-C7-S8-C9 60°; C7-S8-C9-C10 77°; N2 on C4 axial; S8 on C7 axial; S14 on C7 equatorial; N16 on C17 axial; hydrogen bond N16-H···N2 2.20 Å,0.96
5,C1-N2-C4-C5 176°; C6-C7-S8-C9 65°; C7-S8-C9-C10 82°; N2 on C4 axial; S8 on C7 axial; S14 on C7 equatorial; N16 on C17 axial; hydrogen bond N16-H···N2 2.20 Å,0.96

C#CC[C@H]1C=C(CC(=O)O)C1

conformer,shape,relative energy (kcal/mol)
1,C2-C3-C4-C5 69°; C5-C6-C7-C8 121°; C6-C7-C8-O9 0°; C7-C8-O10-H19 180°,0.00
2,C2-C3-C4-C5 -169°; C5-C6-C7-C8 120°; C6-C7-C8-O9 -1°; C7-C8-O10-H19 180°,0.12
3,C2-C3-C4-C5 -169°; C5-C6-C7-C8 -120°; C6-C7-C8-O9 -1°; C7-C8-O10-H19 -180°,0.26
4,C2-C3-C4-C5 -168°; C5-C6-C7-C8 115°; C6-C7-C8-O9 -115°; C7-C8-O10-H19 -179°,0.56
5,C2-C3-C4-C5 -170°; C5-C6-C7-C8 -112°; C6-C7-C8-O9 116°; C7-C8-O10-H19 179°,0.66